Electron affinities of radicals, calculated (gas phase, 298.15 K, from a machine-learned potential, ±0.02 eV)

radical	anion	electron affinity (eV)
C=CC(CCl)CC(C=C)c1ccc([NH])cc1	C=CC(CCl)CC(C=C)c1ccc([NH-])cc1	1.807
N#Cc1cocc1C([O])=O	N#Cc1cocc1C(=O)[O-]	4.066
C[Si](C)(C)[C]1CC(=O)NC1=O	C[Si](C)(C)[C-]1CC(=O)NC1=O	2.413
C[Si](C)(C)C1[CH]C(=O)NC1=O	C[Si](C)(C)C1[CH-]C(=O)NC1=O	2.089
C[Si](C)(C)C1CC(=O)[N]C1=O	C[Si](C)(C)C1CC(=O)[N-]C1=O	4.092
COC([O])CNC(C)=O	COC([O-])CNC(C)=O	2.792
COC(O)C[N]C(C)=O	COC(O)C[N-]C(C)=O	3.166
[CH2]C(=O)NCC(O)OC	[CH2-]C(=O)NCC(O)OC	2.061